**Tautomeric equilibria, calculated (isolated molecules, 298.15 K, ±0.3 to 0.9 kcal/mol)**

tautomer A: tautomer B | ΔH (A to B) (kcal/mol) | ΔG (A to B) (kcal/mol) | B at equilibrium (%)
c1c[nH]c2ncnc-2n1: c1cnc2[nH]cnc2n1 | -12.4 | -12.4 | >99
C=C(O)C=COc1ccccc1: CC(=O)C=COc1ccccc1 | -11.0 | -12.0 | >99
NC1CCCC(=C(O)CC(=O)O)C1NC(=O)c1ccoc1: NC1CCCC(C(=O)CC(=O)O)C1NC(=O)c1ccoc1 | -9.1 | -8.8 | >99
NC1CCCC(=C(O)CC(=O)O)C1N=C(O)c1ccoc1: NC1CCCC(C(=O)CC(=O)O)C1NC(=O)c1ccoc1 | -19.1 | -19.0 | >99
NC1CCCC(=C(O)C=C(O)O)C1N=C(O)c1ccoc1: NC1CCCC(C(=O)CC(=O)O)C1NC(=O)c1ccoc1 | -29.5 | -30.0 | >99
NC1CCCC(=C(O)C=C(O)O)C1NC(=O)c1ccoc1: NC1CCCC(C(=O)CC(=O)O)C1NC(=O)c1ccoc1 | -22.2 | -22.3 | >99
COC(C)N=O: COC(C)=NO | -22.3 | -22.6 | >99
C#CCC=Cc1cccc(OC(=C)O)c1: C#CCC=Cc1cccc(OC(C)=O)c1 | -25.1 | -25.4 | >99
CSCSC=C(C)O: CSCSCC(C)=O | -6.2 | -6.7 | >99
C=C(O)CSCSC: CSCSCC(C)=O | -10.2 | -10.9 | >99